## Geometry and vibrations (computed, isolated molecules, Å, at the energy minimum)

### O=C(O)[C@H]1CCC[C@H]1[N+](=O)[O-], C6H9NO4

Vibrational wavenumbers, cm⁻¹: 50, 78, 93, 140, 162, 216, 295, 334, 393, 486, 521, 585, 609, 643, 694, 747, 777, 849, 864, 875, 914, 955, 974, 1010, 1037, 1078, 1139, 1174, 1187, 1215, 1262, 1274, 1289, 1309, 1328, 1346, 1359, 1366, 1401, 1411, 1494, 1501, 1521, 1611, 1831, 3040, 3061, 3074, 3086, 3120, 3130, 3146, 3156, 3773
Zero-point energy: 4.338 eV
Entropy at 298.15 K (vibrations below 60 cm^-1 counted as 60): 413.6 J/(mol K)
Rotational constants (GHz): 1.526, 1.147, 0.826

20
O=C(O)[C@H]1CCC[C@H]1[N+](=O)[O-] C6H9NO4
C -0.6256 0.4538 -0.4858
H -0.6763 0.0576 2.8111
N 1.5814 -0.7442 -0.4484
C -0.9446 -0.1816 -1.8139
O -0.0312 0.1605 -2.7489
H 1.8150 0.5080 1.8292
H 0.1188 -1.2469 1.9466
O 0.9167 -1.7594 -0.5999
C -1.3298 -0.1939 0.7223
H 1.4108 1.3021 -0.6662
H 0.5806 1.7442 1.5887
H -0.3058 -0.2668 -3.5699
H -2.1984 0.3942 1.0100
C 0.8430 0.7055 1.3830
O -1.9078 -0.8544 -2.0530
H -0.9485 1.4943 -0.5873
H -1.6807 -1.1872 0.4588
C -0.2731 -0.2362 1.8449
C 0.8573 0.5365 -0.1341
O 2.7981 -0.6861 -0.4871

### O=C(O)[C@H]1CCC[C@@H]1[N+](=O)[O-], C6H9NO4

Vibrational wavenumbers, cm⁻¹: 19, 28, 48, 163, 172, 218, 300, 327, 387, 461, 524, 593, 628, 664, 701, 742, 759, 856, 891, 915, 935, 948, 971, 987, 1044, 1106, 1121, 1164, 1184, 1204, 1254, 1272, 1295, 1313, 1332, 1354, 1362, 1365, 1407, 1424, 1492, 1498, 1514, 1609, 1814, 3048, 3063, 3067, 3102, 3120, 3127, 3134, 3164, 3769
Zero-point energy: 4.337 eV
Entropy at 298.15 K (vibrations below 60 cm^-1 counted as 60): 419.0 J/(mol K)
Rotational constants (GHz): 1.604, 0.871, 0.716

20
O=C(O)[C@H]1CCC[C@@H]1[N+](=O)[O-] C6H9NO4
H 0.9657 -1.1355 -0.6639
C 0.8865 0.0815 1.1194
H -0.5499 -1.3990 1.7548
O 1.0207 1.7318 -1.9042
H -1.0952 0.7850 -1.3533
H -2.4690 -0.1035 0.8502
C -0.4506 -0.3136 1.7385
H 3.2313 1.2905 -1.6041
N -1.4558 -1.2406 -1.1616
C -0.8490 0.0257 -0.6205
O -2.4253 -1.1110 -1.8900
H 1.7326 -0.4955 1.4821
C -1.4583 0.2898 0.7643
H -0.5723 0.0581 2.7539
C 1.4597 0.8452 -1.2194
C 0.6587 -0.1257 -0.3971
H -1.5069 1.3706 0.9012
O -0.9903 -2.3123 -0.7988
O 2.7796 0.6228 -1.0727
H 1.0879 1.1357 1.3211

### COc1cocc1Cc1ccccc1, C12H12O2

Vibrational wavenumbers, cm⁻¹: 23, 26, 61, 110, 143, 201, 234, 235, 284, 334, 358, 410, 481, 510, 600, 602, 629, 645, 650, 711, 712, 736, 794, 803, 836, 860, 899, 934, 945, 987, 1005, 1019, 1050, 1066, 1074, 1100, 1172, 1180, 1186, 1192, 1198, 1204, 1226, 1234, 1258, 1330, 1334, 1347, 1362, 1444, 1478, 1488, 1491, 1500, 1517, 1534, 1603, 1633, 1655, 1670, 3018, 3037, 3074, 3082, 3163, 3171, 3172, 3186, 3196, 3207, 3282, 3298
Zero-point energy: 5.777 eV
Entropy at 298.15 K (vibrations below 60 cm^-1 counted as 60): 459.8 J/(mol K)
Rotational constants (GHz): 1.767, 0.343, 0.321

26
COc1cocc1Cc1ccccc1 C12H12O2
H 2.7505 -0.0808 0.2565
C 2.3965 0.0235 -0.7613
H -0.1746 -1.9704 -0.6515
H -2.4917 0.0572 4.1251
O -1.6148 -2.2024 0.8189
H 3.3847 -0.5346 -3.9554
H -0.3031 1.0841 -2.4965
C -2.7928 0.8179 3.4016
C 2.7547 -0.2353 -3.1299
C 1.1269 0.5512 -0.9913
C 1.4884 0.2873 -3.3700
C -0.6999 -1.4657 0.1383
C 0.2375 0.9354 0.1600
H -3.7485 0.5340 2.9562
H -2.8887 1.7780 3.8961
H -2.9079 -1.8139 2.4028
C 3.2075 -0.3663 -1.8217
H 0.8447 1.2780 1.0004
C -1.5868 -0.1513 1.6794
C -0.6294 -0.1978 0.6128
H 1.1310 0.3955 -4.3844
H 4.1918 -0.7683 -1.6266
H -0.3959 1.7788 -0.1227
C 0.6815 0.6764 -2.3063
C -2.1579 -1.3820 1.7693
O -1.8039 0.9712 2.4001

### O=CC[C@H](CCF)[C@H]1CO1, C7H11FO2

Vibrational wavenumbers, cm⁻¹: 45, 69, 97, 130, 143, 166, 193, 254, 302, 332, 441, 467, 533, 707, 754, 786, 855, 885, 889, 915, 960, 1006, 1041, 1055, 1100, 1106, 1145, 1162, 1180, 1198, 1245, 1255, 1282, 1291, 1316, 1351, 1389, 1406, 1424, 1428, 1448, 1467, 1490, 1523, 1534, 1780, 2923, 3022, 3044, 3054, 3060, 3064, 3101, 3110, 3119, 3151, 3206
Zero-point energy: 4.736 eV
Entropy at 298.15 K (vibrations below 60 cm^-1 counted as 60): 427.8 J/(mol K)
Rotational constants (GHz): 1.586, 1.013, 0.736

21
O=CC[C@H](CCF)[C@H]1CO1 C7H11FO2
O 1.3785 2.2329 0.8280
C 1.7845 -0.1129 0.4341
H -2.6137 -0.6654 1.8477
H -1.8239 -1.9025 0.7375
C 2.1355 1.2912 0.8363
C -1.3297 0.0651 -1.8824
H 3.1822 1.4272 1.1640
H 2.5017 -0.4103 -0.3380
H 2.0043 -0.7489 1.2974
O -0.5425 -1.0038 2.1786
H 0.0025 1.5059 -1.0778
H 0.7812 0.2651 -2.0512
C 0.0099 0.4373 -1.2973
H 0.2787 -1.4195 -0.2750
C -1.7160 -1.0225 1.3597
C -0.6254 -0.0913 1.0778
H -2.1433 0.2420 -1.1798
H -0.7425 0.9444 1.3761
C 0.3534 -0.3562 -0.0360
H -1.5251 0.6143 -2.8019
F -1.3503 -1.2921 -2.1976

### O=CC[C@H](CCF)[C@@H]1CO1, C7H11FO2

Vibrational wavenumbers, cm⁻¹: 38, 57, 100, 140, 141, 160, 201, 241, 272, 352, 450, 461, 515, 694, 704, 830, 839, 876, 918, 936, 964, 1000, 1011, 1083, 1103, 1127, 1140, 1160, 1170, 1186, 1226, 1254, 1285, 1298, 1318, 1332, 1392, 1406, 1422, 1430, 1455, 1469, 1478, 1521, 1538, 1779, 2927, 3026, 3033, 3052, 3058, 3079, 3085, 3099, 3116, 3124, 3225
Zero-point energy: 4.729 eV
Entropy at 298.15 K (vibrations below 60 cm^-1 counted as 60): 429.9 J/(mol K)
Rotational constants (GHz): 1.599, 0.965, 0.659

21
O=CC[C@H](CCF)[C@@H]1CO1 C7H11FO2
H 1.5861 -0.8728 0.9527
H 1.9226 0.8155 2.7013
C 0.8092 0.4969 -1.1936
H -0.8084 0.8322 0.1185
H -2.6432 -2.3652 -0.2072
H -2.6952 -0.7277 0.4801
C 0.9496 1.9057 -1.5468
H 0.3915 2.6358 -0.9780
C -0.0968 0.0280 -0.0848
C -0.8672 -1.2026 -0.5661
O 0.1552 1.0206 -2.3498
C -2.0562 -1.5877 0.2785
O 0.8820 2.1255 1.5974
C 1.2186 0.9979 1.8695
F -1.6545 -2.0976 1.5141
C 0.7216 -0.2378 1.1745
H 1.8586 2.2525 -2.0207
H 0.1406 -0.7954 1.9130
H -0.1987 -2.0627 -0.6555
H -1.2485 -0.9880 -1.5673
H 1.6332 -0.1732 -1.4299

### N#C[C@](O)(Cc1ccc([N+](=O)[O-])cc1)C(N)=O, C10H9N3O4

Vibrational wavenumbers, cm⁻¹: 27, 35, 47, 54, 85, 120, 146, 149, 216, 246, 281, 316, 337, 343, 368, 410, 420, 442, 480, 499, 515, 529, 549, 593, 624, 641, 662, 708, 714, 759, 795, 832, 856, 872, 882, 886, 988, 1000, 1032, 1036, 1093, 1115, 1126, 1134, 1158, 1201, 1220, 1236, 1330, 1336, 1346, 1386, 1390, 1440, 1453, 1486, 1536, 1587, 1637, 1652, 1655, 1771, 2289, 3066, 3125, 3183, 3195, 3235, 3236, 3591, 3694, 3726
Zero-point energy: 5.153 eV
Entropy at 298.15 K (vibrations below 60 cm^-1 counted as 60): 525.5 J/(mol K)
Rotational constants (GHz): 1.026, 0.259, 0.238

26
N#C[C@](O)(Cc1ccc([N+](=O)[O-])cc1)C(N)=O C10H9N3O4
C 1.2509 0.9926 1.8015
C 1.7912 0.2922 0.5295
C 0.7447 -0.1050 -0.4718
C -0.7725 -1.7756 -1.3507
N 0.0112 3.2001 1.1026
H 2.5192 0.9732 0.0905
H 2.3489 0.5094 3.2686
N -1.0335 0.1712 2.2730
H 0.5761 -2.1107 0.2760
C -0.7143 0.4493 -2.3219
N -2.2641 -1.2303 -3.2265
O -2.6443 -0.3865 -4.0240
C 0.2746 0.8091 -1.4162
H 0.6813 1.8106 -1.4449
C -1.2201 -0.8395 -2.2695
H -1.6735 -0.4645 2.7142
O 0.7625 -0.7946 3.2672
H 2.3251 -0.5859 0.8920
O 2.3144 1.2694 2.6681
C 0.5898 2.2576 1.4402
H -1.1903 -2.7698 -1.3525
C 0.2134 -1.3962 -0.4515
H -1.3887 0.9152 1.7002
C 0.2748 0.0418 2.5287
H -1.0884 1.1418 -3.0589
O -2.6883 -2.3747 -3.1638